Enthalpies of homolysis (calculated, gas phase, 298.15 K, from a machine-learned potential, ±0.5 kcal/mol)

CS(=O)(=O)COCF:

bond  radicals formed           enthalpy of homolysis (kcal/mol)
C-S   [CH3] + O=[S](=O)COCF     72.1
C-S   C[S](=O)=O + [CH2]OCF     67.8
C-O   [CH2]S(C)(=O)=O + [O]CF   84.2
C-O   CS(=O)(=O)C[O] + [CH2]F   95.6
C-F   [CH2]OCS(C)(=O)=O + [F]   116.6
C-H   [CH2]S(=O)(=O)COCF + [H]  104.8
C-H   CS(=O)(=O)[CH]OCF + [H]   98.8
C-H   CS(=O)(=O)CO[CH]F + [H]   101.7

FC(F)(F)c1ccc(C=CC2CC2)cc1:

bond  radicals formed                      enthalpy of homolysis (kcal/mol)
C-F   [F] + F[C](F)c1ccc(C=CC2CC2)cc1      117.8
C-C   F[C](F)F + [c]1ccc(C=CC2CC2)cc1      111.2
C-C   FC(F)(F)c1cc[c]cc1 + [CH]=CC1CC1     116.6
C-C   [CH]=Cc1ccc(C(F)(F)F)cc1 + [CH]1CC1  110.4
C-H   FC(F)(F)c1[c]cc(C=CC2CC2)cc1 + [H]   114.0
C-H   FC(F)(F)c1c[c]c(C=CC2CC2)cc1 + [H]   112.1
C-H   FC(F)(F)c1ccc([C]=CC2CC2)cc1 + [H]   103.2
C-H   FC(F)(F)c1ccc(C=[C]C2CC2)cc1 + [H]   106.2
C-H   FC(F)(F)c1ccc(C=C[C]2CC2)cc1 + [H]   90.0
C-H   FC(F)(F)c1ccc(C=CC2[CH]C2)cc1 + [H]  108.8

Oc1ccc2ccc(S)cc2n1:

bond  radicals formed             enthalpy of homolysis (kcal/mol)
C-O   [OH] + Sc1ccc2cc[c]nc2c1    115.1
C-S   Oc1ccc2cc[c]cc2n1 + [SH]    88.1
O-H   [O]c1ccc2ccc(S)cc2n1 + [H]  97.7
C-H   Oc1[c]cc2ccc(S)cc2n1 + [H]  115.0
C-H   Oc1c[c]c2ccc(S)cc2n1 + [H]  113.1
C-H   Oc1ccc2[c]cc(S)cc2n1 + [H]  113.0
C-H   Oc1ccc2c[c]c(S)cc2n1 + [H]  113.6
S-H   Oc1ccc2ccc([S])cc2n1 + [H]  81.1
C-H   Oc1ccc2ccc(S)[c]c2n1 + [H]  115.0